Isomers, computed (isolated molecules, 298.15 K)

**C5H8O3S (±1.7 kJ/mol)**

| isomer | relative enthalpy (kJ/mol) |
| --- | --- |
| COC(=O)/C=C(\O)CS | 0 |
| COC(=O)C/C(O)=C/S | 32 |
| CC(=O)O/C=C(\O)CS | 36 |
| O=C(/C=C/CO)OCS | 65 |
| C=CC(=O)CS(C)(=O)=O | 104 |
| CS(=O)(=O)C=C=CCO | 224 |

**C12H17ClN2O3 (±3 kJ/mol)**

| isomer | relative enthalpy (kJ/mol) |
| --- | --- |
| CC(=O)c1c[nH]nc1CO[C@@H]1CCCO[C@H](Cl)C1 | 0 |
| C[C@@H](Cl)[C@H](N)C1(OC(=O)[C@@H]2CO[C@H](C#N)C2)CC1 | 13 |

**C15H20OS (±1.1 kJ/mol)**

| isomer | relative enthalpy (kJ/mol) |
| --- | --- |
| C=C[C@@H](S/C=C/Oc1ccccc1)C(C)(C)C | 0 |
| C=C[C@@H](S/C=C\Oc1ccccc1)C(C)(C)C | 1 |

**C7H11FN3O4PS (±3 kJ/mol)**

| isomer | relative enthalpy (kJ/mol) |
| --- | --- |
| CP(C)OC(=O)n1nc(S(=O)(=O)CN)cc1F | 0 |
| CO[C@@](F)(Oc1nnc(OC(N)=O)s1)P(C)C | 2 |

**C14H19NO (±1.1 kJ/mol)**

| isomer | relative enthalpy (kJ/mol) |
| --- | --- |
| C/C(=C\c1ccncc1)[C@@H]1CCC[C@H](O)C1 | 0 |
| C/C(=C/c1ccncc1)[C@@H]1CCC[C@H](O)C1 | 0 |
| C/C(=C\c1ccncc1)[C@@H]1CCC[C@@H](O)C1 | 1 |

**C18H26N4 (±1.3 kJ/mol)**

| isomer | relative enthalpy (kJ/mol) |
| --- | --- |
| CNCN(c1cc[nH]c1)[C@@H]1CCC[C@@H]1NCc1ccccc1 | 0 |
| CNCN(c1cc[nH]c1)[C@@H]1CCC[C@H]1NCc1ccccc1 | 8 |

**C8H10O (±1.7 kJ/mol)**

| isomer | relative enthalpy (kJ/mol) |
| --- | --- |
| COc1cccc(C)c1 | 0 |
| C=CC/C=C/C=C/C=O | 141 |
| C#CCC(=C=O)CCC | 226 |
| C=CC1=C[C@@H]1CC(C)=O | 247 |
| C#CCC#CCCOC | 364 |

**C17H14N6O (±1.4 kJ/mol)**

| isomer | relative enthalpy (kJ/mol) |
| --- | --- |
| CCOc1cc2nc(/C=C\c3nccc4ncncc34)[nH]c2cn1 | 0 |
| CCOc1cc2nc(/C=C/c3nccc4ncncc34)[nH]c2cn1 | 0 |